# Reaction thermochemistry, calculated (gas phase, 298.15 K, ±0.6 kcal/mol)

reaction: type, reaction enthalpy (kcal/mol)
- NC(CBr)CCO → C=C(N)CCO + Br: loss of hydrogen bromide, 11.8
- NC(CBr)CCO + N → NCC(N)CCO + Br: exchange of bromine for amino, 5.0
- NC(CBr)CCO + ClCl → NC(CCO)C(Cl)Br + Cl: chlorination of a saturated carbon, -27.0
- NC(CBr)CCO → NC(CBr)CC=O + [H][H]: loss of hydrogen from the alcohol, 18.0
- NC(CBr)CCO + C → CCCO + NCCBr: exchange of groups with methane, 7.6
- NC(CBr)CCO + Cl → NC(CCl)CCO + Br: exchange of bromine for chlorine, 1.3
- NC(CBr)CCO + C → CCC(N)CBr + CO: exchange of groups with methane, 7.3
- NC(CBr)CCO + ClCl → NC(CBr)C(Cl)CO + Cl: chlorination of a saturated carbon, -29.8
- NC(CBr)c1ccccc1 + N → NCC(N)c1ccccc1 + Br: exchange of bromine for amino, 6.1
- NC(CBr)c1ccccc1 + Cl → NC(CCl)c1ccccc1 + Br: exchange of bromine for chlorine, 2.2
- NC(CBr)c1ccccc1 + O[N+](=O)[O-] → NC(CBr)c1cccc([N+](=O)[O-])c1 + O: nitration of the aromatic ring with nitric acid, -30.3
- NC(CBr)c1ccccc1 + ClCl → NC(Cl)(CBr)c1ccccc1 + Cl: chlorination of a saturated carbon, -32.5
- NC(CBr)c1ccccc1 + ClCl → NC(CBr)c1cccc(Cl)c1 + Cl: chlorination of the aromatic ring, -29.4
- NC(CBr)c1ccccc1 + ClCl → NC(c1ccccc1)C(Cl)Br + Cl: chlorination of a saturated carbon, -25.7
- NC(CBr)c1ccccc1 + C → Cc1ccccc1 + NCCBr: exchange of groups with methane, 5.9
- NC(CBr)c1ccccc1 → C=C(N)c1ccccc1 + Br: loss of hydrogen bromide, 10.5